**Reaction enthalpies from bond strengths (calculated, isolated molecules, 298.15 K, bond dissociation enthalpies in kcal/mol, from a machine-learned potential, ±0.6 kcal/mol)**

C#Cc1ccc(OC)c(C=O)c1 + ClCl (chlorine) -> C#Cc1ccc(OC)c(C=O)c1Cl + Cl (hydrogen chloride)
Broken: C-H in C#Cc1ccc(OC)c(C=O)c1 116.1, Cl-Cl in ClCl (chlorine) 57.8
Formed: C-Cl in C#Cc1ccc(OC)c(C=O)c1Cl 93.5, H-Cl in Cl (hydrogen chloride) 103.0
ΔH = 173.9 - 196.5 = -22.6 kcal/mol